Computed geometry and vibrations (gas phase, Å, at the energy minimum)

**COc1ccc(Br)s1, C5H5BrOS**

Frequencies (harmonic, cm-1): 72, 132, 158, 227, 247, 310, 323, 428, 505, 560, 593, 730, 754, 770, 856, 982, 1048, 1079, 1184, 1214, 1246, 1253, 1358, 1468, 1502, 1515, 1527, 1596, 3029, 3100, 3170, 3227, 3243
Zero-point energy: 2.443 eV
Entropy at 298.15 K (vibrations below 60 cm^-1 counted as 60): 382.7 J/(mol K)
Rotational constants (GHz): 4.816, 0.524, 0.474

13
COc1ccc(Br)s1 C5H5BrOS
H -0.578 0.009 -1.467
C 1.982 0.688 -1.139
H 3.027 0.975 -1.171
C 0.414 0.060 0.456
Br -2.879 -1.135 2.920
C -1.815 -0.544 0.290
S -0.010 -0.252 2.105
H 1.825 -0.212 -1.735
C -0.631 -0.132 -0.400
H -2.759 -0.749 -0.189
O 1.684 0.441 0.227
C -1.621 -0.647 1.629
H 1.361 1.498 -1.526

**CCCCCCCS(C)(=O)=O, C8H18O2S**

Frequencies (harmonic, cm-1): 32, 37, 54, 80, 98, 131, 145, 156, 201, 201, 240, 249, 305, 342, 368, 411, 465, 511, 538, 735, 742, 751, 769, 780, 830, 910, 916, 967, 977, 1013, 1020, 1052, 1063, 1086, 1092, 1099, 1148, 1184, 1220, 1234, 1262, 1281, 1308, 1330, 1334, 1339, 1343, 1352, 1378, 1380, 1408, 1416, 1419, 1457, 1464, 1465, 1491, 1491, 1498, 1506, 1508, 1515, 1520, 3009, 3011, 3021, 3029, 3034, 3038, 3046, 3050, 3058, 3062, 3064, 3076, 3100, 3107, 3115, 3123, 3168, 3174
Zero-point energy: 6.999 eV
Entropy at 298.15 K (vibrations below 60 cm^-1 counted as 60): 500.3 J/(mol K)
Rotational constants (GHz): 3.524, 0.239, 0.237

29
CCCCCCCS(C)(=O)=O C8H18O2S
S -0.805 3.833 0.717
H -0.961 -3.997 0.215
H 0.440 -3.895 1.256
C 0.479 -2.529 -0.397
C -0.257 5.255 -0.176
H 1.566 -2.408 -0.399
H -0.122 1.152 1.515
H 1.025 2.650 -0.126
H 1.851 -4.944 -0.546
C 0.765 -5.039 -0.538
H 0.516 -5.997 -0.083
H 1.291 0.106 -0.269
H 0.156 -1.377 1.386
H 0.428 -5.064 -1.575
H -0.110 0.007 -1.319
O -0.234 3.887 2.032
H -0.696 6.111 0.332
H -0.396 2.550 -1.194
H 0.827 5.310 -0.135
O -2.228 3.734 0.560
H -1.244 -1.477 0.340
H 0.165 -2.513 -1.446
C -0.436 1.155 0.470
C 0.203 -0.012 -0.271
C -0.053 2.486 -0.161
C -0.157 -1.359 0.339
H -0.618 5.198 -1.198
C 0.125 -3.879 0.210
H -1.522 1.055 0.459

**O[C@@H](c1nnno1)[C@@]12CCCSC[C@@H]1CCOC2, C11H17N3O3S**

Frequencies (harmonic, cm-1): 32, 39, 83, 108, 128, 138, 166, 188, 201, 219, 260, 266, 285, 320, 329, 354, 382, 402, 437, 469, 486, 488, 545, 570, 632, 645, 676, 682, 702, 758, 779, 823, 827, 860, 882, 896, 912, 928, 968, 972, 991, 1010, 1041, 1046, 1075, 1083, 1086, 1103, 1105, 1138, 1150, 1162, 1180, 1201, 1230, 1247, 1254, 1272, 1282, 1301, 1306, 1330, 1336, 1339, 1355, 1365, 1375, 1381, 1386, 1404, 1410, 1425, 1445, 1458, 1466, 1474, 1495, 1496, 1502, 1510, 1517, 1567, 2985, 2992, 3020, 3032, 3039, 3041, 3044, 3049, 3060, 3087, 3094, 3094, 3104, 3112, 3114, 3118, 3780
Zero-point energy: 7.867 eV
Entropy at 298.15 K (vibrations below 60 cm^-1 counted as 60): 527.8 J/(mol K)
Rotational constants (GHz): 0.607, 0.303, 0.239

35
O[C@@H](c1nnno1)[C@@]12CCCSC[C@@H]1CCOC2 C11H17N3O3S
C 1.249 -0.005 0.720
C -1.187 0.770 0.847
C -0.761 1.773 1.871
C 2.060 -2.423 0.666
C -0.547 -0.916 -0.886
C 1.327 -1.348 1.461
H -1.887 -0.104 2.442
C -0.030 0.299 -0.076
C -1.635 -0.465 -1.870
N -0.387 2.782 3.688
C 0.582 -1.675 -1.604
H -1.929 1.267 0.217
H -1.002 -1.616 -0.189
H 1.888 -1.195 2.385
H -0.347 0.445 -3.353
H 0.210 -2.078 -2.547
O -0.798 1.800 -1.867
H 0.336 -1.696 1.747
H 1.436 -1.045 -1.853
H 0.617 2.332 -0.537
H 1.412 0.807 1.432
C 0.300 1.433 -1.060
H 2.278 -3.281 1.303
H 2.098 0.056 0.033
C -1.188 0.720 -2.703
S 1.158 -3.144 -0.721
H 3.014 -2.031 0.309
H -1.901 -1.299 -2.523
H -2.539 -0.192 -1.323
H 1.133 1.107 -1.696
H -1.994 1.095 -3.329
O -0.286 2.959 1.541
N -0.047 3.594 2.810
N -0.853 1.601 3.154
O -1.779 -0.328 1.511

**O[C@@H](c1nnno1)[C@]12CCCSC[C@H]1CCOC2, C11H17N3O3S**

Frequencies (harmonic, cm-1): 41, 58, 81, 94, 129, 144, 187, 192, 213, 230, 240, 272, 296, 322, 337, 349, 375, 422, 441, 476, 504, 544, 569, 596, 649, 664, 685, 703, 708, 747, 785, 815, 822, 845, 855, 899, 910, 930, 961, 973, 1005, 1013, 1039, 1041, 1055, 1072, 1076, 1114, 1126, 1129, 1143, 1163, 1183, 1229, 1236, 1242, 1256, 1286, 1291, 1296, 1315, 1333, 1341, 1344, 1355, 1373, 1386, 1394, 1396, 1405, 1418, 1423, 1438, 1459, 1470, 1473, 1486, 1495, 1497, 1519, 1528, 1575, 3015, 3020, 3028, 3032, 3034, 3039, 3042, 3051, 3059, 3061, 3085, 3090, 3093, 3099, 3115, 3118, 3654
Zero-point energy: 7.880 eV
Entropy at 298.15 K (vibrations below 60 cm^-1 counted as 60): 525.2 J/(mol K)
Rotational constants (GHz): 0.622, 0.293, 0.237

35
O[C@@H](c1nnno1)[C@]12CCCSC[C@H]1CCOC2 C11H17N3O3S
C 1.310 -1.089 1.663
H 0.921 -0.321 3.655
H 0.742 -1.752 -1.718
H 1.486 -2.878 -0.605
C 0.388 -0.832 2.850
H -1.589 -1.182 -1.201
C 0.485 -1.270 0.392
H -2.122 -0.884 1.497
O -0.756 -0.050 2.485
C -1.743 -0.494 -0.366
H 1.740 2.365 -1.390
H 0.422 1.395 1.579
N -3.707 1.893 -2.179
H -0.250 -2.048 0.617
C -0.485 0.813 1.391
H -1.318 1.511 1.337
H 3.557 0.925 -1.905
C -0.348 0.012 0.088
H -0.010 -1.767 3.239
H 2.025 -0.278 1.537
C 1.666 1.364 -0.961
C 0.190 0.953 -1.003
C 2.580 0.458 -1.775
H 1.902 -1.984 1.859
O -2.447 -1.189 0.636
O -3.223 1.456 -0.128
H 2.158 0.301 -2.769
H 2.037 1.440 0.062
H -0.024 0.530 -1.989
N -2.870 0.797 -2.182
C 1.300 -1.818 -0.782
C -2.618 0.592 -0.925
N -3.942 2.305 -1.028
S 2.955 -1.139 -1.033
H -0.413 1.864 -0.950